**Computed heats of reaction (gas phase, 298.15 K, from a machine-learned potential, ±0.4 kcal/mol)**

reaction: type, reaction enthalpy (kcal/mol), Gibbs energy of reaction (kcal/mol), log10 K
ethylene (C=C) + CCO[SiH3] ⇌ C=CCO[SiH3] + methane (C): reverse of the exchange of groups with methane, -3.8, -2.8, 2.0
propene (C=CC) + CO[SiH3] ⇌ C=CCO[SiH3] + methane (C): reverse of the exchange of groups with methane, -4.5, -2.3, 1.7
CC(Br)CO[SiH3] ⇌ C=CCO[SiH3] + hydrogen bromide (Br): reverse of the addition of hydrogen bromide to the C=C bond, 20.4, 9.8, -7.2
[SiH3]OCCCCl ⇌ C=CCO[SiH3] + hydrogen chloride (Cl): reverse of the addition of hydrogen chloride to the C=C bond, 16.5, 5.9, -4.3
CO[SiH2]C(C)O ⇌ C=C[SiH2]OC + water (O): reverse of the addition of water to the C=C bond, 6.8, -4.2, 3.0
CO[SiH2]C(Br)CBr ⇌ C=C[SiH2]OC + bromine (BrBr): reverse of the addition of bromine to the C=C bond, 28.0, 16.5, -12.1
CO[SiH2]C(C)Cl ⇌ C=C[SiH2]OC + hydrogen chloride (Cl): reverse of the addition of hydrogen chloride to the C=C bond, 15.3, 4.9, -3.6
CO[SiH2]CCCl ⇌ C=C[SiH2]OC + hydrogen chloride (Cl): reverse of the addition of hydrogen chloride to the C=C bond, 15.6, 5.5, -4.0